Dissociation curves, calculated (isolated molecules, molecules kept rigid in the shapes that they have in contact, zero with the same shapes far apart, ±0.4 kJ/mol):

CC=N and furan (c1ccoc1), N···C

| distance (Å) | energy (kJ/mol) |
| --- | --- |
| 3.17 | -5 |
| 3.37 | -12 |
| 3.57 | -13 |
| 3.77 | -12 |
| 3.97 | -11 |
| 4.27 | -8 |
| 4.57 | -6 |
| 5.07 | -4 |
| 5.57 | -2 |
| 6.57 | -1 |
| 7.57 | -1 |
| 9.57 | 0 |

COCCS and chloroform (ClC(Cl)Cl), S···Cl

| distance (Å) | energy (kJ/mol) |
| --- | --- |
| 3.81 | -14 |
| 4.01 | -23 |
| 4.21 | -24 |
| 4.41 | -23 |
| 4.61 | -20 |
| 4.91 | -16 |
| 5.21 | -12 |
| 5.71 | -7 |
| 6.21 | -4 |
| 7.21 | -2 |
| 8.21 | -1 |
| 10.21 | 0 |